Computed bond dissociation enthalpies (gas phase, 298.15 K, some bonds left out, ±0.5 kcal/mol)

**Nc1ccc(C(=O)CC=O)cc1**

| bond | radicals formed | bond dissociation enthalpy (kcal/mol) |
| --- | --- | --- |
| C-H | Nc1[c]cc(C(=O)CC=O)cc1 + hydrogen atom ([H]) | 113.3 |
| C-H | Nc1c[c]c(C(=O)CC=O)cc1 + hydrogen atom ([H]) | 112.1 |
| C-N | amino radical ([NH2]) + O=CCC(=O)c1cc[c]cc1 | 106.5 |
| C-C | Nc1cc[c]cc1 + O=[C]CC=O | 102.1 |
| N-H | [NH]c1ccc(C(=O)CC=O)cc1 + hydrogen atom ([H]) | 92.9 |
| C-H | Nc1ccc(C(=O)[CH]C=O)cc1 + hydrogen atom ([H]) | 90.1 |
| C-H | Nc1ccc(C(=O)C[C]=O)cc1 + hydrogen atom ([H]) | 89.9 |
| C-C | [CH2]C(=O)c1ccc(N)cc1 + formyl radical ([CH]=O) | 77.3 |
| C-C | Nc1ccc([C]=O)cc1 + [CH2]C=O | 75.7 |

**Nc1ccc(CC=O)cc1**

| bond | radicals formed | bond dissociation enthalpy (kcal/mol) |
| --- | --- | --- |
| C-H | Nc1[c]cc(CC=O)cc1 + hydrogen atom ([H]) | 113.3 |
| C-H | Nc1c[c]c(CC=O)cc1 + hydrogen atom ([H]) | 112.5 |
| C-N | amino radical ([NH2]) + O=CCc1cc[c]cc1 | 104.5 |
| C-C | Nc1cc[c]cc1 + [CH2]C=O | 96.5 |
| N-H | [NH]c1ccc(CC=O)cc1 + hydrogen atom ([H]) | 91.0 |
| C-H | Nc1ccc(C[C]=O)cc1 + hydrogen atom ([H]) | 89.4 |
| C-H | Nc1ccc([CH]C=O)cc1 + hydrogen atom ([H]) | 79.9 |
| C-C | [CH2]c1ccc(N)cc1 + formyl radical ([CH]=O) | 70.4 |

**O=C(Br)CB(O)O**

| bond | radicals formed | bond dissociation enthalpy (kcal/mol) |
| --- | --- | --- |
| B-O | O=C(Br)C[B]O + hydroxyl radical ([OH]) | 150.6 |
| O-H | [O]B(O)CC(=O)Br + hydrogen atom ([H]) | 117.4 |
| C-B | [CH2]C(=O)Br + O[B]O | 102.6 |
| C-H | O=C(Br)[CH]B(O)O + hydrogen atom ([H]) | 93.1 |
| C-Br | O=[C]CB(O)O + bromine atom ([Br]) | 69.2 |

**O=C(Br)COC(F)(F)F**

| bond | radicals formed | bond dissociation enthalpy (kcal/mol) |
| --- | --- | --- |
| C-F | O=C(Br)CO[C](F)F + fluorine atom ([F]) | 127.6 |
| C-O | [O]CC(=O)Br + F[C](F)F | 103.2 |
| C-H | O=C(Br)[CH]OC(F)(F)F + hydrogen atom ([H]) | 91.3 |
| C-O | [CH2]C(=O)Br + [O]C(F)(F)F | 88.7 |
| C-Br | O=[C]COC(F)(F)F + bromine atom ([Br]) | 68.8 |